**Isomers (calculated, isolated molecules, 298.15 K, ±0.012 eV)**

C13H15NO3

isomer: ΔH relative to the lowest isomer listed (eV)
C=C[C@@H](OC/C=C/C)c1ccc([N+](=O)[O-])cc1: 0.000
C=C[C@@H](OC/C=C\C)c1ccc([N+](=O)[O-])cc1: 0.049

C13H20O2S

CC[C@@H]1CO[C@@H](CCCc2ccsc2)[C@@H]1O: 0.000
CC[C@@H]1CO[C@@H](CCCc2ccsc2)[C@H]1O: 0.005
CC[C@@H]1CO[C@H](CCCc2ccsc2)[C@@H]1O: 0.011
CC[C@@H]1CO[C@H](CCCc2ccsc2)[C@H]1O: 0.013

C17H22N2

c1ccc(NC[C@@H]2CC[C@H](Cc3ccc[nH]3)C2)cc1: 0.000
c1ccc(NC[C@@H]2CC[C@@H](Cc3ccc[nH]3)C2)cc1: 0.083